Calculated bonds broken and formed (gas phase, 298.15 K, bond dissociation enthalpies in kJ/mol, from a machine-learned potential, ±2 kJ/mol)

C=CCC(O)CSC + ammonia (N) → methylamine (CN) + C=CCC(O)CS; broken C-S in C=CCC(O)CSC 309.0, N-H in ammonia (N) 448.6; formed C-N in methylamine (CN) 352.4, S-H in C=CCC(O)CS 365.0; ΔH 757.6 - 717.4 = 40.2 kJ/mol